**Enthalpies of homolysis, computed (isolated molecules, 298.15 K, ±0.5 kcal/mol)**

FC(F)(F)c1nc(Cl)cs1:

| bond | radicals formed | enthalpy of homolysis (kcal/mol) |
| --- | --- | --- |
| C-F | [F] + F[C](F)c1nc(Cl)cs1 | 125.9 |
| C-C | F[C](F)F + Clc1cs[c]n1 | 105.5 |
| C-Cl | FC(F)(F)c1n[c]cs1 + [Cl] | 96.8 |
| C-H | FC(F)(F)c1nc(Cl)[c]s1 + [H] | 120.6 |

N#CCn1ccc(=O)cc1:

| bond | radicals formed | enthalpy of homolysis (kcal/mol) |
| --- | --- | --- |
| C-C | [C]#N + [CH2]n1ccc(=O)cc1 | 106.3 |
| C-N | [CH2]C#N + O=C1C=C[N]C=C1 | 62.0 |
| C-H | N#C[CH]n1ccc(=O)cc1 + [H] | 83.0 |
| C-H | N#CCn1[c]cc(=O)cc1 + [H] | 111.9 |
| C-H | N#CCn1c[c]c(=O)cc1 + [H] | 116.1 |